**Enthalpies of isomers (computed, isolated molecules, 298.15 K, machine-learned potential, ±1.3 kJ/mol)**

C19H25N:

{"isomer": "C(=N\\[C@@H]1CC[C@@H]2CC[C@@H]21)/c1ccc2c(c1)CCCCC2", "relative_enthalpy_kj_per_mol": 0.0}
{"isomer": "C(=N/[C@@H]1CC[C@@H]2CC[C@@H]21)/c1ccc2c(c1)CCCCC2", "relative_enthalpy_kj_per_mol": 27.8}
{"isomer": "C(=N/[C@@H]1CC[C@H]2CC[C@@H]21)/c1ccc2c(c1)CCCCC2", "relative_enthalpy_kj_per_mol": 95.9}

C11H13NO2:

{"isomer": "OCC/C=C/C=N/Oc1ccccc1", "relative_enthalpy_kj_per_mol": 0.0}
{"isomer": "OCC/C=C/C=N\\Oc1ccccc1", "relative_enthalpy_kj_per_mol": 3.3}
{"isomer": "OCC/C=C\\C=N\\Oc1ccccc1", "relative_enthalpy_kj_per_mol": 4.6}
{"isomer": "OCC/C=C\\C=N/Oc1ccccc1", "relative_enthalpy_kj_per_mol": 8.9}

C6H15NO2:

{"isomer": "CCC[C@@H](O)[C@@H](O)CN", "relative_enthalpy_kj_per_mol": 0.0}
{"isomer": "COCC[C@@H](CN)CO", "relative_enthalpy_kj_per_mol": 72.8}
{"isomer": "COC[C@@H](O)CN(C)C", "relative_enthalpy_kj_per_mol": 107.4}

C16H16N6O:

{"isomer": "O[C@@H](/C=C/c1ccc(CNc2ncncn2)cc1)c1ccn[nH]1", "relative_enthalpy_kj_per_mol": 0.0}
{"isomer": "O[C@@H](/C=C\\c1ccc(CNc2ncncn2)cc1)c1ccn[nH]1", "relative_enthalpy_kj_per_mol": 4.7}